# Conformers, computed (isolated molecules, atoms numbered as in the SMILES, hydrogens last, from a machine-learned potential, ±0.004 eV)

## C[S@](=O)[C@H]1C(=O)OC[C@H]1F

| conformer | shape | energy above the lowest (eV) |
| --- | --- | --- |
| 1 | C1-S2-C4-C5 65° | 0.000 |
| 2 | C1-S2-C4-C5 -51° | 0.053 |
| 3 | C1-S2-C4-C5 74° | 0.133 |
| 4 | C1-S2-C4-C5 -166° | 0.148 |
| 5 | C1-S2-C4-C5 163° | 0.204 |

## C[S@](=O)[C@H]1C(=O)OC[C@@H]1F

| conformer | shape | energy above the lowest (eV) |
| --- | --- | --- |
| 1 | C1-S2-C4-C5 56° | 0.000 |
| 2 | C1-S2-C4-C5 -48° | 0.106 |
| 3 | C1-S2-C4-C5 163° | 0.291 |

## N#CC[N@]1C[C@H]1CO

| conformer | shape | energy above the lowest (eV) |
| --- | --- | --- |
| 1 | C2-C3-N4-C5 36°; C5-C6-C7-O8 33°; C6-C7-O8-H16 45°; hydrogen bond O8-H···N4 2.24 Å | 0.000 |
| 2 | C2-C3-N4-C5 150°; C5-C6-C7-O8 31°; C6-C7-O8-H16 50° | 0.036 |
| 3 | C2-C3-N4-C5 -86°; C5-C6-C7-O8 31°; C6-C7-O8-H16 47°; hydrogen bond O8-H···N4 2.26 Å | 0.049 |
| 4 | C2-C3-N4-C5 155°; C5-C6-C7-O8 148°; C6-C7-O8-H16 -58° | 0.065 |
| 5 | C2-C3-N4-C5 32°; C5-C6-C7-O8 154°; C6-C7-O8-H16 -178° | 0.096 |

## N#CC[N@]1C[C@@H]1CO

| conformer | shape | energy above the lowest (eV) |
| --- | --- | --- |
| 1 | C2-C3-N4-C5 142°; C5-C6-C7-O8 -164°; C6-C7-O8-H16 69° | 0.000 |
| 2 | C2-C3-N4-C5 153°; C5-C6-C7-O8 -8°; C6-C7-O8-H16 73° | 0.044 |
| 3 | C2-C3-N4-C5 -89°; C5-C6-C7-O8 -143°; C6-C7-O8-H16 -170° | 0.066 |
| 4 | C2-C3-N4-C5 -89°; C5-C6-C7-O8 -139°; C6-C7-O8-H16 -63° | 0.066 |
| 5 | C2-C3-N4-C5 164°; C5-C6-C7-O8 -133°; C6-C7-O8-H16 -49° | 0.098 |

## O=C(Nc1nnon1)N[C@H]1CCc2nonc21

| conformer | shape | energy above the lowest (eV) |
| --- | --- | --- |
| 1 | O1-C2-N3-C4 180°; C2-N3-C4-N5 -179°; O1-C2-N9-C10 -2°; C2-N9-C10-C11 78°; hydrogen bond N9-H···N8 2.03 Å | 0.000 |
| 2 | O1-C2-N3-C4 -176°; C2-N3-C4-N5 175°; O1-C2-N9-C10 7°; C2-N9-C10-C11 -59°; hydrogen bond N9-H···N8 2.01 Å | 0.000 |
| 3 | O1-C2-N3-C4 180°; C2-N3-C4-N5 -180°; O1-C2-N9-C10 -4°; C2-N9-C10-C11 75°; hydrogen bond N9-H···N8 2.02 Å | 0.012 |
| 4 | O1-C2-N3-C4 -177°; C2-N3-C4-N5 -3°; O1-C2-N9-C10 0°; C2-N9-C10-C11 80°; hydrogen bond N9-H···N5 2.03 Å | 0.058 |
| 5 | O1-C2-N3-C4 176°; C2-N3-C4-N5 3°; O1-C2-N9-C10 -6°; C2-N9-C10-C11 76°; hydrogen bond N9-H···N5 2.02 Å | 0.071 |

## C#CC/C=C(/c1ccc([N+](=O)[O-])cc1)C1CC1

| conformer | shape | energy above the lowest (eV) |
| --- | --- | --- |
| 1 | C2-C3-C4-C5 -115°; C4-C5-C6-C7 -34°; C8-C9-N10-O11 -180°; C4-C5-C15-C16 130° | 0.000 |
| 2 | C2-C3-C4-C5 126°; C4-C5-C6-C7 -34°; C8-C9-N10-O11 -1°; C4-C5-C15-C16 134° | 0.023 |
| 3 | C2-C3-C4-C5 116°; C4-C5-C6-C7 -36°; C8-C9-N10-O11 179°; C4-C5-C15-C16 137° | 0.025 |